Calculated reaction thermochemistry (gas phase, 298.15 K, ±3 kJ/mol)

| reaction | type | heat of reaction (kJ/mol) |
| --- | --- | --- |
| O=CCC(=O)OCO + chlorine (ClCl) → O=CC(Cl)C(=O)OCO + hydrogen chloride (Cl) | chlorination of a saturated carbon | -97 |
| O=CCC(=O)OCO + hydrogen peroxide (OO) → O=C(O)CC(=O)OCO + water (O) | oxidation of the C(=O)-H group with hydrogen peroxide | -369 |
| O=CCC(=O)OCO + hydrogen ([H][H]) → O=C(CCO)OCO | hydrogenation of the C=O bond | -81 |
| O=CCC(=O)OCO + hydroxylamine (NO) → O=C(CC=NO)OCO + water (O) | oxime formation | -62 |